## Bond strengths, computed (gas phase, 298.15 K, ±0.5 kcal/mol)

### [SiH3]c1ccc[nH]1

bond: radicals formed; bond dissociation enthalpy (kcal/mol)
C-H: [SiH3]c1cc[c][nH]1 + [H]; 119.5
C-H: [SiH3]c1c[c]c[nH]1 + [H]; 119.3
C-H: [SiH3]c1[c]cc[nH]1 + [H]; 118.6
C-Si: [SiH3] + [c]1ccc[nH]1; 107.3
N-H: [SiH3]C1=CC=C[N]1 + [H]; 97.3
Si-H: [SiH2]c1ccc[nH]1 + [H]; 89.6

### c1c[nH]c(-c2ccncc2)c1

C-C: [c]1ccc[nH]1 + [c]1ccncc1; 126.2
C-H: [c]1ccc(-c2ccncc2)[nH]1 + [H]; 119.8
C-H: [c]1c[nH]c(-c2ccncc2)c1 + [H]; 119.7
C-H: [c]1cc[nH]c1-c1ccncc1 + [H]; 119.0
C-H: [c]1cnccc1-c1ccc[nH]1 + [H]; 111.7
C-H: [c]1cc(-c2ccc[nH]2)ccn1 + [H]; 107.2
N-H: C1=C[N]C(c2ccncc2)=C1 + [H]; 90.0

### c1c[nH]c(C2CC2)c1

C-C: [c]1ccc[nH]1 + [CH]1CC1; 119.9
C-H: [c]1ccc(C2CC2)[nH]1 + [H]; 119.5
C-H: [c]1cc[nH]c1C1CC1 + [H]; 119.3
C-H: [c]1c[nH]c(C2CC2)c1 + [H]; 119.1
C-H: [CH]1CC1c1ccc[nH]1 + [H]; 108.7
C-H: c1c[nH]c([C]2CC2)c1 + [H]; 95.9
N-H: C1=C[N]C(C2CC2)=C1 + [H]; 88.2

### c1c[nH]c(C2CCC2)c1

C-H: [c]1ccc(C2CCC2)[nH]1 + [H]; 119.5
C-H: [c]1cc[nH]c1C1CCC1 + [H]; 119.2
C-H: [c]1c[nH]c(C2CCC2)c1 + [H]; 119.2
C-C: [c]1ccc[nH]1 + [CH]1CCC1; 111.5
C-H: [CH]1CC(c2ccc[nH]2)C1 + [H]; 100.2
C-H: [CH]1CCC1c1ccc[nH]1 + [H]; 100.0
N-H: C1=C[N]C(C2CCC2)=C1 + [H]; 91.0
C-H: c1c[nH]c([C]2CCC2)c1 + [H]; 85.6

### c1cc(C2CC2)[nH]c1C1CC1

C-C: [c]1ccc(C2CC2)[nH]1 + [CH]1CC1; 119.7
C-H: [c]1cc(C2CC2)[nH]c1C1CC1 + [H]; 119.1
C-H: [CH]1CC1c1ccc(C2CC2)[nH]1 + [H]; 108.6
C-H: c1cc(C2CC2)[nH]c1[C]1CC1 + [H]; 95.4
N-H: C1=C(C2CC2)[N]C(C2CC2)=C1 + [H]; 83.5

### c1cc[nH]c1

C-H: [c]1ccc[nH]1 + [H]; 119.8
C-H: [c]1cc[nH]c1 + [H]; 119.3
N-H: C1=C[N]C=C1 + [H]; 95.1